## Effects of one substituent, calculated (gas phase, 298.15 K, from a machine-learned potential, ±0.02 eV)

### Deprotonation enthalpy

substituent: molecule | product | deprotonation enthalpy (eV)
cyano: N#Cc1ccc(C2CC2)[nH]1 | N#Cc1ccc(C2CC2)[n-]1 | 14.626
carbamoyl: NC(=O)c1ccc(C2CC2)[nH]1 | NC(=O)c1ccc(C2CC2)[n-]1 | 14.884
acetoxy: CC(=O)Oc1ccc(C2CC2)[nH]1 | CC(=O)Oc1ccc(C2CC2)[n-]1 | 14.962
bromo: Brc1ccc(C2CC2)[nH]1 | Brc1ccc(C2CC2)[n-]1 | 14.997
acetamido: CC(=O)Nc1ccc(C2CC2)[nH]1 | CC(=O)Nc1ccc(C2CC2)[n-]1 | 15.078
2-hydroxyethyl: OCCc1ccc(C2CC2)[nH]1 | OCCc1ccc(C2CC2)[n-]1 | 15.217
benzyl: c1ccc(Cc2ccc(C3CC3)[nH]2)cc1 | c1ccc(Cc2ccc(C3CC3)[n-]2)cc1 | 15.269
tert-butyl: CC(C)(C)c1ccc(C2CC2)[nH]1 | CC(C)(C)c1ccc(C2CC2)[n-]1 | 15.324
isopropyl: CC(C)c1ccc(C2CC2)[nH]1 | CC(C)c1ccc(C2CC2)[n-]1 | 15.360
cyclopropyl: c1cc(C2CC2)[nH]c1C1CC1 | c1cc(C2CC2)[n-]c1C1CC1 | 15.405
H: c1c[nH]c(C2CC2)c1 | c1c[n-]c(C2CC2)c1 | 15.458

### Proton affinity

substituent: molecule | product | proton affinity (eV)
cyano: N#CCC(N)(O)Br | N#CCC([NH3+])(O)Br | 8.561
chloro: NC(O)(Br)CCl | [NH3+]C(O)(Br)CCl | 8.805
bromo: NC(O)(Br)CBr | [NH3+]C(O)(Br)CBr | 8.839
H: CC(N)(O)Br | CC([NH3+])(O)Br | 8.889
vinyl: C=CCC(N)(O)Br | C=CCC([NH3+])(O)Br | 9.004
isopropenyl: C=C(C)CC(N)(O)Br | C=C(C)CC([NH3+])(O)Br | 9.133
4-aminophenyl: Nc1ccc(CC(N)(O)Br)cc1 | Nc1ccc(CC([NH3+])(O)Br)cc1 | 9.271
2-hydroxyethyl: NC(O)(Br)CCCO | [NH3+]C(O)(Br)CCCO | 9.306

cyano: N#CC1CCC(=O)CC1 | N#CC1CCC(=[OH+])CC1 | 8.388
nitro: O=C1CCC([N+](=O)[O-])CC1 | O=[N+]([O-])C1CCC(=[OH+])CC1 | 8.404
trifluoromethyl: O=C1CCC(C(F)(F)F)CC1 | [OH+]=C1CCC(C(F)(F)F)CC1 | 8.431
fluoro: O=C1CCC(F)CC1 | [OH+]=C1CCC(F)CC1 | 8.551
chloro: O=C1CCC(Cl)CC1 | [OH+]=C1CCC(Cl)CC1 | 8.560
bromo: O=C1CCC(Br)CC1 | [OH+]=C1CCC(Br)CC1 | 8.567
formyl: O=CC1CCC(=O)CC1 | O=CC1CCC(=[OH+])CC1 | 8.638
mercapto: O=C1CCC(S)CC1 | [OH+]=C1CCC(S)CC1 | 8.640
ethynyl: C#CC1CCC(=O)CC1 | C#CC1CCC(=[OH+])CC1 | 8.689
H: O=C1CCCCC1 | [OH+]=C1CCCCC1 | 8.692
carboxy: O=C1CCC(C(=O)O)CC1 | O=C(O)C1CCC(=[OH+])CC1 | 8.699
vinyl: C=CC1CCC(=O)CC1 | C=CC1CCC(=[OH+])CC1 | 8.705
methyl: CC1CCC(=O)CC1 | CC1CCC(=[OH+])CC1 | 8.713
phenyl: O=C1CCC(c2ccccc2)CC1 | [OH+]=C1CCC(c2ccccc2)CC1 | 8.730
ethyl: CCC1CCC(=O)CC1 | CCC1CCC(=[OH+])CC1 | 8.740
cyclopropyl: O=C1CCC(C2CC2)CC1 | [OH+]=C1CCC(C2CC2)CC1 | 8.743
hydroxy: O=C1CCC(O)CC1 | OC1CCC(=[OH+])CC1 | 8.754
methylthio: CSC1CCC(=O)CC1 | CSC1CCC(=[OH+])CC1 | 8.759
benzyl: O=C1CCC(Cc2ccccc2)CC1 | [OH+]=C1CCC(Cc2ccccc2)CC1 | 8.767
isopropyl: CC(C)C1CCC(=O)CC1 | CC(C)C1CCC(=[OH+])CC1 | 8.768
tert-butyl: CC(C)(C)C1CCC(=O)CC1 | CC(C)(C)C1CCC(=[OH+])CC1 | 8.782
methoxy: COC1CCC(=O)CC1 | COC1CCC(=[OH+])CC1 | 8.788
methoxycarbonyl: COC(=O)C1CCC(=O)CC1 | COC(=O)C1CCC(=[OH+])CC1 | 8.794
amino: NC1CCC(=O)CC1 | NC1CCC(=[OH+])CC1 | 8.854
hydroxymethyl: O=C1CCC(CO)CC1 | OCC1CCC(=[OH+])CC1 | 8.875